## Conformers (calculated, isolated molecules, atoms numbered as in the SMILES, hydrogens last, machine-learned potential, ±0.4 kJ/mol)

### O=C[C@@H]1CC[C@@](/C=C(\Br)[C@@H]2CCCCO2)(C(F)F)NCN1C=O

| conformer | shape | energy above the lowest (kJ/mol) |
| --- | --- | --- |
| 1 | O1-C2-C3-C4 108°; C5-C6-C7-C8 51°; C7-C8-C10-C11 113°; C5-C6-C16-F17 -180°; C20-N21-C22-O23 -175°; C8 on C10 equatorial | 0.0 |
| 2 | O1-C2-C3-C4 -21°; C5-C6-C7-C8 47°; C7-C8-C10-C11 114°; C5-C6-C16-F17 -178°; C20-N21-C22-O23 -165°; C8 on C10 equatorial | 8.1 |
| 3 | O1-C2-C3-C4 100°; C5-C6-C7-C8 -156°; C7-C8-C10-C11 -116°; C5-C6-C16-F17 -179°; C20-N21-C22-O23 -176°; C8 on C10 equatorial | 15.9 |
| 4 | O1-C2-C3-C4 143°; C5-C6-C7-C8 -154°; C7-C8-C10-C11 106°; C5-C6-C16-F17 -56°; C20-N21-C22-O23 3°; C8 on C10 equatorial | 18.1 |
| 5 | O1-C2-C3-C4 -14°; C5-C6-C7-C8 -151°; C7-C8-C10-C11 9°; C5-C6-C16-F17 -178°; C20-N21-C22-O23 -6°; C8 on C10 equatorial | 19.8 |

### O=C[C@@H]1CC[C@@](/C=C(\Br)[C@H]2CCCCO2)(C(F)F)NCN1C=O

| conformer | shape | energy above the lowest (kJ/mol) |
| --- | --- | --- |
| 1 | O1-C2-C3-C4 -28°; C5-C6-C7-C8 55°; C7-C8-C10-C11 104°; C5-C6-C16-F17 173°; C20-N21-C22-O23 175°; C8 on C10 equatorial | 0.0 |
| 2 | O1-C2-C3-C4 -14°; C5-C6-C7-C8 -77°; C7-C8-C10-C11 116°; C5-C6-C16-F17 -53°; C20-N21-C22-O23 169°; C8 on C10 equatorial | 0.5 |
| 3 | O1-C2-C3-C4 -14°; C5-C6-C7-C8 -169°; C7-C8-C10-C11 115°; C5-C6-C16-F17 52°; C20-N21-C22-O23 172°; C8 on C10 equatorial | 3.4 |
| 4 | O1-C2-C3-C4 132°; C5-C6-C7-C8 -76°; C7-C8-C10-C11 116°; C5-C6-C16-F17 -51°; C20-N21-C22-O23 172°; C8 on C10 equatorial | 4.0 |
| 5 | O1-C2-C3-C4 131°; C5-C6-C7-C8 -61°; C7-C8-C10-C11 -109°; C5-C6-C16-F17 177°; C20-N21-C22-O23 -176°; C8 on C10 equatorial | 17.4 |

### O=C[C@@H]1CC[C@@H](/C=N\O)CSC1

| conformer | shape | energy above the lowest (kJ/mol) |
| --- | --- | --- |
| 1 | O1-C2-C3-C4 119°; C5-C6-C7-N8 -77°; C7-N8-O9-H21 -178° | 0.0 |
| 2 | O1-C2-C3-C4 125°; C5-C6-C7-N8 -84°; C7-N8-O9-H21 -178° | 1.1 |
| 3 | O1-C2-C3-C4 -6°; C5-C6-C7-N8 -156°; C7-N8-O9-H21 178° | 3.1 |
| 4 | O1-C2-C3-C4 1°; C5-C6-C7-N8 -78°; C7-N8-O9-H21 -179° | 3.9 |
| 5 | O1-C2-C3-C4 -103°; C5-C6-C7-N8 -155°; C7-N8-O9-H21 178° | 4.4 |

### O=C[C@@H]1CC[C@H](/C=N\O)CSC1

| conformer | shape | energy above the lowest (kJ/mol) |
| --- | --- | --- |
| 1 | O1-C2-C3-C4 116°; C5-C6-C7-N8 154°; C7-N8-O9-H21 -179° | 0.0 |
| 2 | O1-C2-C3-C4 1°; C5-C6-C7-N8 155°; C7-N8-O9-H21 -178° | 2.2 |
| 3 | O1-C2-C3-C4 127°; C5-C6-C7-N8 155°; C7-N8-O9-H21 -178° | 2.6 |
| 4 | O1-C2-C3-C4 -19°; C5-C6-C7-N8 158°; C7-N8-O9-H21 -178° | 3.4 |
| 5 | O1-C2-C3-C4 -124°; C5-C6-C7-N8 156°; C7-N8-O9-H21 -178° | 7.4 |

### O=C[C@@H]1CC[C@H](C=O)NC1

| conformer | shape | energy above the lowest (kJ/mol) |
| --- | --- | --- |
| 1 | O1-C2-C3-C4 121°; C5-C6-C7-O8 14°; C2 on C3 axial; C7 on C6 equatorial | 0.0 |
| 2 | O1-C2-C3-C4 -6°; C5-C6-C7-O8 -108°; C2 on C3 axial; C7 on C6 equatorial | 3.4 |
| 3 | O1-C2-C3-C4 -1°; C5-C6-C7-O8 17°; C2 on C3 axial; C7 on C6 equatorial | 5.6 |
| 4 | O1-C2-C3-C4 -118°; C5-C6-C7-O8 9°; C2 on C3 axial; C7 on C6 equatorial | 15.6 |

### O=C[C@@H]1CC[C@@H](CCO)C[C@@H]1C(=O)O

| conformer | shape | energy above the lowest (kJ/mol) |
| --- | --- | --- |
| 1 | O1-C2-C3-C4 -13°; C5-C6-C7-C8 -175°; C6-C7-C8-O9 53°; C7-C8-O9-H26 -70°; C10-C11-C12-O13 13°; C2 on C3 equatorial; C7 on C6 equatorial; C12 on C11 axial | 0.0 |
| 2 | O1-C2-C3-C4 161°; C5-C6-C7-C8 -64°; C6-C7-C8-O9 -176°; C7-C8-O9-H26 -177°; C10-C11-C12-O13 -120°; C2 on C3 equatorial; C7 on C6 equatorial; C12 on C11 axial | 3.9 |
| 3 | O1-C2-C3-C4 141°; C5-C6-C7-C8 -65°; C6-C7-C8-O9 77°; C7-C8-O9-H26 176°; C10-C11-C12-O13 -101°; C2 on C3 equatorial; C7 on C6 equatorial; C12 on C11 axial | 5.1 |
| 4 | O1-C2-C3-C4 -26°; C5-C6-C7-C8 -64°; C6-C7-C8-O9 -177°; C7-C8-O9-H26 61°; C10-C11-C12-O13 -137°; C2 on C3 equatorial; C7 on C6 equatorial; C12 on C11 axial | 6.9 |
| 5 | O1-C2-C3-C4 143°; C5-C6-C7-C8 -173°; C6-C7-C8-O9 59°; C7-C8-O9-H26 -176°; C10-C11-C12-O13 69°; C2 on C3 equatorial; C7 on C6 equatorial; C12 on C11 axial | 7.7 |